**Calculated tautomeric equilibria (gas phase, 298.15 K, ±0.5 kcal/mol)**

tautomer A	tautomer B	ΔH (A to B) (kcal/mol)	ΔG (A to B) (kcal/mol)
NC(=O)C1CCCC(C(N)=O)C1	N=C(O)C1CCCC(=C(N)O)C1	37.6	38.6
NC(=O)C1CCCC(C(N)=O)C1	N=C(O)C1CCCC(C(=N)O)C1	24.3	24.9
NC(=O)C1CCCC(C(N)=O)C1	N=C(O)C1CCCC(C(N)=O)C1	12.4	12.9
NC(=O)C1CCCC(C(N)=O)C1	NC(=O)C1CCCC(=C(N)O)C1	24.0	23.9